Proton affinities (calculated, isolated molecules, 298.15 K, ±2 kJ/mol)

COC(=O)C1CCC(CO)C1:

| ion formed | atom | proton affinity (kJ/mol) |
| --- | --- | --- |
| COC(=[OH+])C1CCC(CO)C1 | O | 914.1 |

COC(=O)C1CCC(Cl)C1:

| ion formed | atom | proton affinity (kJ/mol) |
| --- | --- | --- |
| COC(=[OH+])C1CCC(Cl)C1 | O | 845.9 |

COC(=O)C1CCC(NC(C)=O)C1:

| ion formed | atom | proton affinity (kJ/mol) |
| --- | --- | --- |
| COC(=O)C1CCC(NC(C)=[OH+])C1 | O | 944.9 |
| COC(=[OH+])C1CCC(NC(C)=O)C1 | O | 865.5 |